## Molecules in contact (calculated, isolated molecules, best geometry found, against the relaxed molecules far apart, ±0.1 kcal/mol)

pair                      interaction energy (kcal/mol)
CN(C)C=S with S           -4.8
CSSC with c1ccc2ccccc2c1  -5.3
C/C(Cl)=N/O with COC=O    -5.9
[OH-] with Fc1ccccc1      -17.1